**Computed enthalpies of isomers (gas phase, 298.15 K)**

C7H13FO2 (±0.8 kJ/mol)

| isomer | relative enthalpy (kJ/mol) |
| --- | --- |
| O[C@H](CCF)[C@H](O)C1CC1 | 1 |
| O[C@@H](C1CC1)[C@H](O)CCF | 0 |

C17H18FNOS2 (±1.3 kJ/mol)

| isomer | relative enthalpy (kJ/mol) |
| --- | --- |
| C#CN1C[C@H](C=O)[C@H](SC)C[C@@]2(Sc3cccc(F)c3)C[C@H]12 | 86 |
| C#CN1C[C@H](C=O)[C@H](SC)C[C@]2(Sc3cccc(F)c3)C[C@@H]12 | 76 |
| C#CN1C[C@H](C=O)[C@H](SC)C[C@@]2(Sc3cccc(F)c3)C[C@@H]12 | 10 |
| C#CN1C[C@H](C=O)[C@@H](SC)C[C@]2(Sc3cccc(F)c3)C[C@H]12 | 0 |

C12H15NO (±3 kJ/mol)

| isomer | relative enthalpy (kJ/mol) |
| --- | --- |
| CC(C)[C@H]1C(=O)N[C@@H]1c1ccccc1 | 64 |
| CN1CC[C@H](c2ccccc2)CC1=O | 21 |
| C[C@H]1CCN(c2ccccc2)C(=O)C1 | 21 |
| O=C1CCCCN1Cc1ccccc1 | 18 |
| O=C1C[C@H](Cc2ccccc2)CCN1 | 0 |

C13H18N4O4S2 (±1.4 kJ/mol)

| isomer | relative enthalpy (kJ/mol) |
| --- | --- |
| O=S(=O)(Nc1cnnnc1)[C@H]1COC[C@H]2CS[C@@H]3CCCO[C@]231 | 23 |
| O=S(=O)(Nc1cnnnc1)[C@H]1COC[C@H]2CS[C@H]3CCCO[C@]213 | 20 |
| O=S(=O)(Nc1cnnnc1)[C@H]1COC[C@@H]2CS[C@@H]3CCCO[C@]231 | 9 |
| O=S(=O)(Nc1cnnnc1)[C@H]1COC[C@@H]2CS[C@H]3CCCO[C@]213 | 0 |